# Geometry (computed, isolated molecules, Å, at the energy minimum)

20
C5H12O3
C 0.0509 0.2851 1.0769
O 1.0970 1.3209 -2.3848
H 2.0326 1.4432 -0.6019
H -0.1790 2.0955 0.0007
H -2.1448 0.5223 -0.3748
O -1.0637 -0.6221 -1.7325
H -0.7888 -1.2613 -1.0669
C 0.0671 -1.8672 2.0040
H 0.0398 -2.9159 1.7243
H -0.7814 -1.6433 2.6565
H 0.9934 -1.6619 2.5474
H 1.5293 -0.1883 -1.0375
O 0.0036 -1.1092 0.8162
H -0.7804 0.5575 1.7378
H -1.5019 1.3406 -1.7988
H 0.9868 0.5292 1.5953
C -0.0516 1.0358 -0.2377
C 1.2302 0.8614 -1.0540
C -1.2767 0.5980 -1.0373
H 0.5376 0.6799 -2.8328
SMILES: COCC(CO)CO

23
C6H14O2S
C 1.2333 0.3623 0.5577
O 0.4103 0.1165 1.6875
H -1.2978 -0.2654 -0.2479
H 1.9470 -2.1971 0.2385
H -2.6843 0.5497 -2.9157
H 0.5599 2.0262 2.4640
H 0.0669 0.7349 3.5830
C -2.4069 1.3895 -2.2818
O -0.0527 -2.4539 0.7297
H -2.9988 1.3737 -1.3691
H 1.1399 1.4117 0.2600
H 0.8427 -2.6576 -1.0596
H -0.8998 -1.0333 -1.7874
H -2.6002 2.3161 -2.8165
C 0.7224 0.9853 2.7545
H 2.2805 0.1715 0.8227
C 0.8157 -0.5592 -0.5754
C 0.9460 -2.0285 -0.1760
C -0.5937 -0.2632 -1.0781
H 1.5242 -0.3855 -1.3924
H -0.0689 -1.8021 1.4386
H 1.7634 0.8636 3.0665
S -0.6490 1.3448 -1.9027
SMILES: COC[C@@H](CO)CSC

21
C5H11NO4
H 1.9015 -0.8500 -0.4553
H 0.9962 1.6622 1.7764
H -1.1808 -1.5614 -0.0378
O -1.3627 2.4416 1.9051
O 2.2596 -0.7594 0.4341
C 0.4272 1.3599 0.9023
H -1.0118 -1.8703 -2.4761
O 0.1092 -0.5734 -1.3109
H -1.3329 -0.1367 -2.7256
H 0.9846 1.5342 -0.0095
C -0.5569 -0.8774 -2.5198
H -1.6242 0.1090 -0.4302
H -0.7116 -0.1637 1.8733
H 0.1838 -0.8540 -3.3128
H 0.8649 -2.0229 1.3135
C -0.7812 -0.5552 -0.2101
H 1.5613 -0.7507 2.3188
N -0.7710 2.2465 0.8535
O -1.1103 2.6869 -0.2354
C 1.1829 -0.9749 1.3224
C -0.0275 -0.0905 1.0239
SMILES: COC[C@@H](CO)C[N+](=O)[O-]